Relaxed molecules: calculated positions (Å); atoms in the order of the SMILES, hydrogens last

# CC(=O)N[C@@H]1[C@H]2C=CC=C[C@H]21

atom,x (Å),y (Å),z (Å)
C1,-1.306,-1.234,3.362
C2,-0.535,-0.449,2.329
O3,0.127,0.529,2.613
N4,-0.626,-0.921,1.048
C5,0.164,-0.369,0.002
C6,-0.210,0.996,-0.487
C7,0.847,1.894,-0.957
C8,1.656,1.560,-1.979
C9,1.394,0.388,-2.797
C10,0.342,-0.416,-2.557
C11,-0.479,-0.264,-1.349
H12,-1.736,-0.538,4.076
H13,-2.093,-1.847,2.927
H14,-0.612,-1.879,3.896
H15,-1.082,-1.804,0.897
H16,1.224,-0.590,0.024
H17,-1.053,1.437,0.024
H18,0.959,2.845,-0.454
H19,2.453,2.228,-2.276
H20,2.000,0.230,-3.678
H21,0.069,-1.185,-3.267
H22,-1.502,-0.611,-1.399

# COC[C@H]1CC[C@@H]1NC(C)=O

atom,x (Å),y (Å),z (Å)
C1,2.638,-1.494,-1.569
O2,2.180,-0.554,-0.624
C3,1.339,-1.156,0.335
C4,0.613,-0.073,1.090
C5,1.391,1.142,1.648
C6,0.191,2.032,1.252
C7,-0.228,0.930,0.270
N8,-1.639,0.701,0.091
C9,-2.114,-0.123,-0.878
C10,-3.615,-0.260,-0.949
O11,-1.373,-0.703,-1.656
H12,3.288,-0.968,-2.263
H13,1.798,-1.931,-2.117
H14,3.204,-2.297,-1.086
H15,0.604,-1.796,-0.165
H16,1.935,-1.776,1.017
H17,-0.009,-0.519,1.869
H18,2.262,1.352,1.032
H19,1.677,1.120,2.697
H20,0.383,3.024,0.853
H21,-0.523,2.105,2.076
H22,0.234,1.063,-0.706
H23,-2.283,1.093,0.755
H24,-3.865,-1.316,-1.004
H25,-4.126,0.193,-0.103
H26,-3.961,0.213,-1.867